## Effects of one substituent, calculated (gas phase, 298.15 K, ±0.03 eV)

### Hydrolysis of the C(=O)-N bond with O

substituent     molecule                   product                        reaction enthalpy (eV)
fluoro          O=C(NCF)c1ccccc1           NCF + O=C(O)c1ccccc1           -0.005
methyl          CCNC(=O)c1ccccc1           CCN + O=C(O)c1ccccc1           0.246
tert-butyl      CC(C)(C)CNC(=O)c1ccccc1    CC(C)(C)CN + O=C(O)c1ccccc1    0.281
H               CNC(=O)c1ccccc1            CN + O=C(O)c1ccccc1            0.240
aminomethyl     NCCNC(=O)c1ccccc1          NCCN + O=C(O)c1ccccc1          0.290
ethyl           CCCNC(=O)c1ccccc1          CCCN + O=C(O)c1ccccc1          0.255
methylsulfonyl  CS(=O)(=O)CNC(=O)c1ccccc1  CS(=O)(=O)CN + O=C(O)c1ccccc1  0.210
cyclopropyl     O=C(NCC1CC1)c1ccccc1       NCC1CC1 + O=C(O)c1ccccc1       0.241

### Hydrolysis of the C(=O)-O bond with O

substituent  molecule             product                  reaction enthalpy (eV)
vinyl        C=CCOC(=O)C(N)F      C=CCO + NC(F)C(=O)O      0.190
ethyl        CCCOC(=O)C(N)F       CCCO + NC(F)C(=O)O       0.248
formyl       NC(F)C(=O)OCC=O      NC(F)C(=O)O + O=CCO      0.033
carboxy      NC(F)C(=O)OCC(=O)O   NC(F)C(=O)O + O=C(O)CO   0.054
methyl       CCOC(=O)C(N)F        CCO + NC(F)C(=O)O        0.242
acetamido    CC(=O)NCOC(=O)C(N)F  CC(=O)NCO + NC(F)C(=O)O  0.133
fluoro       NC(F)C(=O)OCF        NC(F)C(=O)O + OCF        -0.029
H            COC(=O)C(N)F         CO + NC(F)C(=O)O         0.242